Conformers of C[Si](C)(C)[C@H](C#N)CC(=O)O, computed (gas phase, atoms numbered as in the SMILES, hydrogens last, from a machine-learned potential, ±0.4 kJ/mol)

| conformer | shape | relative energy (kJ/mol) |
| --- | --- | --- |
| 1 | C1-Si2-C5-C6 -64°; Si2-C5-C8-C9 -80°; C5-C8-C9-O10 -22°; C8-C9-O11-H24 177° | 0.00 |
| 2 | C1-Si2-C5-C6 -175°; Si2-C5-C8-C9 -167°; C5-C8-C9-O10 19°; C8-C9-O11-H24 -178° | 1.37 |
| 3 | C1-Si2-C5-C6 -88°; Si2-C5-C8-C9 61°; C5-C8-C9-O10 -21°; C8-C9-O11-H24 178° | 5.05 |
| 4 | C1-Si2-C5-C6 63°; Si2-C5-C8-C9 -178°; C5-C8-C9-O10 -141°; C8-C9-O11-H24 180° | 5.45 |
| 5 | C1-Si2-C5-C6 46°; Si2-C5-C8-C9 62°; C5-C8-C9-O10 -76°; C8-C9-O11-H24 -177° | 7.44 |